**Conformers, calculated (isolated molecules, atoms numbered as in the SMILES, hydrogens last, from a machine-learned potential, ±0.4 kJ/mol)**

**CCO[C@@H]1SCS[C@@H](O)[C@H]1CC(=O)[C@H]1CNCO[C@H]1N(C)C**

conformer  shape                                                                                                                                                                                               relative energy (kJ/mol)
1          C1-C2-O3-C4 -179°; C2-O3-C4-S5 -71°; S7-C8-O9-H32 50°; C8-C10-C11-C12 -72°; C10-C11-C12-O13 -23°                                                                                                    0.0
2          C1-C2-O3-C4 -80°; C2-O3-C4-S5 -79°; S7-C8-O9-H32 -63°; C8-C10-C11-C12 -156°; C10-C11-C12-O13 -14°; O3 on C4 axial; O9 on C8 equatorial; C11 on C10 axial; C12 on C14 equatorial; N20 on C19 axial   3.6
3          C1-C2-O3-C4 79°; C2-O3-C4-S5 -129°; S7-C8-O9-H32 -63°; C8-C10-C11-C12 -157°; C10-C11-C12-O13 -12°; O3 on C4 axial; O9 on C8 equatorial; C11 on C10 axial; C12 on C14 equatorial; N20 on C19 axial   13.6
4          C1-C2-O3-C4 -180°; C2-O3-C4-S5 -73°; S7-C8-O9-H32 -62°; C8-C10-C11-C12 -155°; C10-C11-C12-O13 -76°; O3 on C4 axial; O9 on C8 equatorial; C11 on C10 axial; C12 on C14 equatorial; N20 on C19 axial  22.7

**CCO[C@@H]1SCS[C@@H]2CNCC[C@@H]12**

conformer  shape                                                                                                                                           relative energy (kJ/mol)
1          C1-C2-O3-C4 178°; C2-O3-C4-S5 -79°; O3 on C4 equatorial; C9 on C8 equatorial; C12 on C13 equatorial; S7 on C8 equatorial; C4 on C13 equatorial  0.0
2          C1-C2-O3-C4 -84°; C2-O3-C4-S5 -83°; O3 on C4 equatorial; C9 on C8 equatorial; C12 on C13 equatorial; S7 on C8 equatorial; C4 on C13 equatorial  3.5
3          C1-C2-O3-C4 -179°; C2-O3-C4-S5 -70°                                                                                                             5.9
4          C1-C2-O3-C4 -174°; C2-O3-C4-S5 68°; O3 on C4 equatorial; C9 on C8 equatorial; C12 on C13 equatorial; S7 on C8 equatorial; C4 on C13 equatorial  7.2

**CCO[C@@H]1SCS[C@H]2CNCC[C@H]21**

conformer  shape                                                                                                                             relative energy (kJ/mol)
1          C1-C2-O3-C4 -81°; C2-O3-C4-S5 -74°; O3 on C4 axial; C9 on C8 equatorial; C12 on C13 axial; S7 on C8 axial; C4 on C13 equatorial   0.0
2          C1-C2-O3-C4 -179°; C2-O3-C4-S5 -70°; O3 on C4 axial; C9 on C8 equatorial; C12 on C13 axial; S7 on C8 axial; C4 on C13 equatorial  0.1
3          C1-C2-O3-C4 -80°; C2-O3-C4-S5 -71°; O3 on C4 axial; C9 on C8 equatorial; C12 on C13 axial; S7 on C8 axial; C4 on C13 equatorial   4.5
4          C1-C2-O3-C4 179°; C2-O3-C4-S5 -79°                                                                                                20.3

**CCO[C@@H]1SCc2c[nH]nc2[C@H]1C(N)=O**

conformer  shape                                                                                                                relative energy (kJ/mol)
1          C1-C2-O3-C4 -179°; C2-O3-C4-S5 -70°; C11-C12-C13-N14 -30°; C12-C13-N14-H27 -3°; hydrogen bond N14-H···N10 2.15 Å     0.0
2          C1-C2-O3-C4 -177°; C2-O3-C4-S5 -145°; C11-C12-C13-N14 -24°; C12-C13-N14-H27 -173°; hydrogen bond N14-H···N10 2.17 Å  11.7
3          C1-C2-O3-C4 177°; C2-O3-C4-S5 -91°; C11-C12-C13-N14 -66°; C12-C13-N14-H27 26°; hydrogen bond N14-H···N10 2.21 Å      11.9